# Computed bonds broken and formed (isolated molecules, 298.15 K, bond dissociation enthalpies in kJ/mol, from a machine-learned potential, ±2 kJ/mol)

CCOc1nccnn1 + water, O -> Oc1nccnn1 + ethanol, CCO; broken C-O in CCOc1nccnn1 454.4, O-H in water, O 496.4; formed C-O in Oc1nccnn1 496.4, O-H in ethanol, CCO 438.5; ΔH 950.8 - 934.9 = 15.9 kJ/mol